# Computed bond dissociation enthalpies of Oc1cccc(Cl)c1 (isolated molecules, 298.15 K, machine-learned potential, ±1.9 kJ/mol)

| bond | radicals formed | bond dissociation enthalpy (kJ/mol) |
| --- | --- | --- |
| C-H | Oc1cc[c]c(Cl)c1 + hydrogen atom, [H] | 483 |
| C-H | Oc1[c]c(Cl)ccc1 + hydrogen atom, [H] | 482 |
| C-H | Oc1[c]ccc(Cl)c1 + hydrogen atom, [H] | 477 |
| C-H | Oc1c[c]cc(Cl)c1 + hydrogen atom, [H] | 473 |
| C-O | hydroxyl radical, [OH] + Clc1c[c]ccc1 | 466 |
| C-Cl | Oc1c[c]ccc1 + chlorine atom, [Cl] | 405 |
| O-H | [O]c1cccc(Cl)c1 + hydrogen atom, [H] | 370 |